Proton affinities (computed, isolated molecules, 298.15 K, ±2 kJ/mol)

COCNC(=O)COC

ion formed: atom | proton affinity (kJ/mol)
COCNC(=[OH+])COC: O | 890

CS(=O)CNC(=O)CN

CS(=O)CNC(=O)C[NH3+]: N | 946
CS(=[OH+])CNC(=O)CN: O | 940
CS(=O)CNC(=[OH+])CN: O | 938

CSCC(=O)NCCN

CSCC(=O)NCC[NH3+]: N | 973
CSCC(=[OH+])NCCN: O | 933

CSCC(=O)NCCl

CSCC(=[OH+])NCCl: O | 865

CSCC(=O)NCO

CSCC(=[OH+])NCO: O | 876

CSCNC(=O)CBr

CSCNC(=[OH+])CBr: O | 869
C[SH+]CNC(=O)CBr: S | 841